Calculated positions (Å), relaxed molecules. Atoms in the order of the SMILES, hydrogens last

{"atoms": ["C", "S", "C", "C", "C", "C", "F", "H", "H", "H", "H", "H", "H", "H", "H", "H"],
 "positions": [[2.764, -0.199, -1.546], [1.012, -0.479, -1.237], [0.912, 0.121, 0.405], [-0.217, 0.546, 0.983], [-1.547, 0.608, 0.302], [-2.428, -0.574, 0.643], [-2.709, -0.571, 2.005], [2.997, 0.862, -1.534], [3.369, -0.726, -0.812], [2.978, -0.602, -2.534], [1.837, 0.081, 0.968], [-0.174, 0.829, 2.026], [-2.073, 1.521, 0.585], [-1.411, 0.623, -0.783], [-3.38, -0.524, 0.115], [-1.931, -1.516, 0.414]]}

Bonds of each atom but hydrogen, with their lengths:
C1: S2 1.801, H8 1.086, H9 1.087, H10 1.088
S2: C1 1.801, C3 1.751
C3: S2 1.751, C4 1.338, H11 1.084
C4: C3 1.338, C5 1.495, H12 1.082
C5: C4 1.495, C6 1.513, H13 1.091, H14 1.094
C6: C5 1.513, F7 1.391, H15 1.090, H16 1.089
F7: C6 1.391

Double bond: C3=C4

C3=C4 Z: S2 and C5 on the same side

SMILES: CS/C=C\CCF

{"atoms": ["C", "C", "C", "C", "S", "C", "C", "C", "C", "H", "H", "H", "H", "H", "H", "H", "H", "H", "H", "H", "H", "H", "H"],
 "positions": [[4.214, 1.021, 1.171], [3.082, 1.293, 0.858], [1.692, 1.595, 0.523], [0.729, 0.917, 1.498], [-1.005, 1.314, 1.206], [-1.262, 0.629, -0.448], [-1.021, -0.869, -0.61], [-1.909, -1.694, 0.308], [-1.249, -1.249, -2.069], [5.216, 0.795, 1.437], [1.53, 2.673, 0.544], [1.49, 1.26, -0.496], [0.879, -0.162, 1.49], [0.926, 1.263, 2.512], [-0.661, 1.187, -1.167], [-2.308, 0.856, -0.667], [0.025, -1.079, -0.368], [-2.961, -1.499, 0.087], [-1.739, -1.453, 1.356], [-1.729, -2.759, 0.162], [-0.606, -0.675, -2.737], [-2.285, -1.057, -2.353], [-1.048, -2.307, -2.233]]}

Bonds of each atom but hydrogen, with their lengths:
C1: C2 1.206, H10 1.061
C2: C1 1.206, C3 1.461
C3: C2 1.461, C4 1.529, H11 1.090, H12 1.092
C4: C3 1.529, S5 1.803, H13 1.089, H14 1.089
S5: C4 1.803, C6 1.809
C6: S5 1.809, C7 1.526, H15 1.091, H16 1.093
C7: C6 1.526, C8 1.520, C9 1.525, H17 1.094
C8: C7 1.520, H18 1.093, H19 1.089, H20 1.090
C9: C7 1.525, H21 1.090, H22 1.091, H23 1.089

Triple bond: C1#C2

SMILES: C#CCCSCC(C)C